# Tautomers (computed, isolated molecules, 298.15 K, ±0.6 kcal/mol)

{"tautomer_a": "OC(O)=CSCC(F)(F)F", "tautomer_b": "O=C(O)CSCC(F)(F)F", "delta_h_a_to_b_kcal_per_mol": -18.2, "delta_g_a_to_b_kcal_per_mol": -18.2}
{"tautomer_a": "COC(O)=CCc1cccc(C=O)c1", "tautomer_b": "COC(=O)CCc1cccc(C=O)c1", "delta_h_a_to_b_kcal_per_mol": -25.5, "delta_g_a_to_b_kcal_per_mol": -25.3}
{"tautomer_a": "C=CCCCCC=CO", "tautomer_b": "C=CCCCCCC=O", "delta_h_a_to_b_kcal_per_mol": -8.5, "delta_g_a_to_b_kcal_per_mol": -9.7}
{"tautomer_a": "CC(C)(C)CNC(=O)NC=C(O)O", "tautomer_b": "CC(C)(C)CNC(=O)NCC(=O)O", "delta_h_a_to_b_kcal_per_mol": -20.0, "delta_g_a_to_b_kcal_per_mol": -19.8}
{"tautomer_a": "CC(C)(C)CNC(O)=NC=C(O)O", "tautomer_b": "CC(C)(C)CNC(=O)NCC(=O)O", "delta_h_a_to_b_kcal_per_mol": -36.3, "delta_g_a_to_b_kcal_per_mol": -35.4}
{"tautomer_a": "CC(C)(C)CN=C(O)NC=C(O)O", "tautomer_b": "CC(C)(C)CNC(=O)NCC(=O)O", "delta_h_a_to_b_kcal_per_mol": -35.4, "delta_g_a_to_b_kcal_per_mol": -35.5}
{"tautomer_a": "CC(C)(C)CNC(O)=NCC(=O)O", "tautomer_b": "CC(C)(C)CNC(=O)NCC(=O)O", "delta_h_a_to_b_kcal_per_mol": -14.9, "delta_g_a_to_b_kcal_per_mol": -15.1}
{"tautomer_a": "C=C(O)NC1OC1[SiH3]", "tautomer_b": "CC(=O)NC1OC1[SiH3]", "delta_h_a_to_b_kcal_per_mol": -22.7, "delta_g_a_to_b_kcal_per_mol": -23.7}
{"tautomer_a": "CC(O)=NC1OC1[SiH3]", "tautomer_b": "CC(=O)NC1OC1[SiH3]", "delta_h_a_to_b_kcal_per_mol": -7.5, "delta_g_a_to_b_kcal_per_mol": -9.0}
{"tautomer_a": "CS(=O)(=O)c1cccc2c1CC(=O)C=C2", "tautomer_b": "CS(=O)(=O)c1cccc2ccc(O)cc12", "delta_h_a_to_b_kcal_per_mol": -10.9, "delta_g_a_to_b_kcal_per_mol": -10.3}
{"tautomer_a": "NCC(=O)C=C(O)[SiH3]", "tautomer_b": "NCC(=O)CC(=O)[SiH3]", "delta_h_a_to_b_kcal_per_mol": 5.8, "delta_g_a_to_b_kcal_per_mol": 5.3}
{"tautomer_a": "N=CC(O)C=C(O)[SiH3]", "tautomer_b": "NCC(=O)CC(=O)[SiH3]", "delta_h_a_to_b_kcal_per_mol": -8.9, "delta_g_a_to_b_kcal_per_mol": -10.2}
{"tautomer_a": "NC=C(O)C=C(O)[SiH3]", "tautomer_b": "NCC(=O)CC(=O)[SiH3]", "delta_h_a_to_b_kcal_per_mol": -4.3, "delta_g_a_to_b_kcal_per_mol": -5.3}
{"tautomer_a": "NC=C(O)CC(=O)[SiH3]", "tautomer_b": "NCC(=O)CC(=O)[SiH3]", "delta_h_a_to_b_kcal_per_mol": -6.5, "delta_g_a_to_b_kcal_per_mol": -6.7}
{"tautomer_a": "CSCC(=O)CCC#N", "tautomer_b": "CSC=C(O)CCC#N", "delta_h_a_to_b_kcal_per_mol": 6.2, "delta_g_a_to_b_kcal_per_mol": 6.2}
{"tautomer_a": "CSCC(O)=CCC#N", "tautomer_b": "CSC=C(O)CCC#N", "delta_h_a_to_b_kcal_per_mol": -2.6, "delta_g_a_to_b_kcal_per_mol": -2.6}
{"tautomer_a": "C#Cc1cccc(C=CCOC(=C)O)c1", "tautomer_b": "C#Cc1cccc(C=CCOC(C)=O)c1", "delta_h_a_to_b_kcal_per_mol": -26.1, "delta_g_a_to_b_kcal_per_mol": -26.5}
{"tautomer_a": "C=C(O)c1cccc(C=Cc2ccncc2)c1", "tautomer_b": "CC(=O)c1cccc(C=Cc2ccncc2)c1", "delta_h_a_to_b_kcal_per_mol": -12.2, "delta_g_a_to_b_kcal_per_mol": -12.7}
{"tautomer_a": "C=CC(C=C(O)O)OC=N", "tautomer_b": "C=CC(CC(=O)O)OC=N", "delta_h_a_to_b_kcal_per_mol": -15.7, "delta_g_a_to_b_kcal_per_mol": -16.1}
{"tautomer_a": "O=C(Cc1ccccc1)C[N+](=O)[O-]", "tautomer_b": "O=[N+]([O-])CC(O)=Cc1ccccc1", "delta_h_a_to_b_kcal_per_mol": 4.7, "delta_g_a_to_b_kcal_per_mol": 5.3}
{"tautomer_a": "[O-][N+](O)=CC(O)=Cc1ccccc1", "tautomer_b": "O=[N+]([O-])CC(O)=Cc1ccccc1", "delta_h_a_to_b_kcal_per_mol": -4.5, "delta_g_a_to_b_kcal_per_mol": -4.6}
{"tautomer_a": "[O-][N+](O)=C=C(O)Cc1ccccc1", "tautomer_b": "O=[N+]([O-])CC(O)=Cc1ccccc1", "delta_h_a_to_b_kcal_per_mol": -40.8, "delta_g_a_to_b_kcal_per_mol": -39.7}
{"tautomer_a": "O=[N+]([O-])C=C(O)Cc1ccccc1", "tautomer_b": "O=[N+]([O-])CC(O)=Cc1ccccc1", "delta_h_a_to_b_kcal_per_mol": 5.7, "delta_g_a_to_b_kcal_per_mol": 5.4}